## Conformers (computed, gas phase, atoms numbered as in the SMILES, hydrogens last, ±0.1 kcal/mol)

### NNc1oc(B(O)O/C=N\O)nc1C(F)(F)F

| conformer | shape | ΔE (kcal/mol) |
| --- | --- | --- |
| 1 | H18-N1-N2-C3 -36°; N1-N2-C3-O4 -29°; O4-C5-B6-O7 -178°; C5-B6-O7-H21 2°; C5-B6-O8-C9 -162° | 0.00 |
| 2 | H18-N1-N2-C3 -141°; N1-N2-C3-O4 40°; O4-C5-B6-O7 179°; C5-B6-O7-H21 0°; C5-B6-O8-C9 180° | 1.23 |
| 3 | H18-N1-N2-C3 38°; N1-N2-C3-O4 -158°; O4-C5-B6-O7 -179°; C5-B6-O7-H21 0°; C5-B6-O8-C9 -180° | 1.24 |
| 4 | H18-N1-N2-C3 -37°; N1-N2-C3-O4 158°; O4-C5-B6-O7 -1°; C5-B6-O7-H21 180°; C5-B6-O8-C9 0° | 1.72 |
| 5 | H18-N1-N2-C3 -97°; N1-N2-C3-O4 160°; O4-C5-B6-O7 -1°; C5-B6-O7-H21 180°; C5-B6-O8-C9 0° | 3.83 |

### CCc1ccc(NS(=O)(=O)c2ncc(CN)nn2)cc1C

| conformer | shape | ΔE (kcal/mol) |
| --- | --- | --- |
| 1 | C1-C2-C3-C4 -89°; C5-C6-N7-S8 -116°; C6-N7-S8-O9 175°; N7-S8-C11-N12 -149°; C13-C14-C15-N16 -42° | 0.00 |
| 2 | C1-C2-C3-C4 -91°; C5-C6-N7-S8 64°; C6-N7-S8-O9 -53°; N7-S8-C11-N12 -146°; C13-C14-C15-N16 -38° | 0.03 |
| 3 | C1-C2-C3-C4 91°; C5-C6-N7-S8 123°; C6-N7-S8-O9 -168°; N7-S8-C11-N12 -45°; C13-C14-C15-N16 -38° | 0.68 |
| 4 | C1-C2-C3-C4 89°; C5-C6-N7-S8 64°; C6-N7-S8-O9 174°; N7-S8-C11-N12 -148°; C13-C14-C15-N16 -143° | 0.82 |
| 5 | C1-C2-C3-C4 90°; C5-C6-N7-S8 -63°; C6-N7-S8-O9 53°; N7-S8-C11-N12 149°; C13-C14-C15-N16 180° | 0.90 |

### C=C/C=C(/C#CC)C(=O)c1ccc(C)cc1

| conformer | shape | ΔE (kcal/mol) |
| --- | --- | --- |
| 1 | C1-C2-C3-C4 -178°; C3-C4-C8-O9 -47°; C4-C8-C10-C11 163° | 0.00 |
| 2 | C1-C2-C3-C4 -178°; C3-C4-C8-O9 -47°; C4-C8-C10-C11 164° | 0.03 |
| 3 | C1-C2-C3-C4 179°; C3-C4-C8-O9 48°; C4-C8-C10-C11 -164° | 0.04 |
| 4 | C1-C2-C3-C4 179°; C3-C4-C8-O9 46°; C4-C8-C10-C11 20° | 0.04 |
| 5 | C1-C2-C3-C4 179°; C3-C4-C8-O9 48°; C4-C8-C10-C11 -164° | 0.05 |